Enthalpies of isomers (calculated, isolated molecules, 298.15 K)

C11H18O2 (±0.2 kcal/mol):

| isomer | ΔH relative to the lowest isomer listed (kcal/mol) |
| --- | --- |
| CC(=O)C[C@H]1CC[C@@H](C(C)=O)CC1 | 0.2 |
| CC(=O)C[C@H]1CC[C@H](C(C)=O)CC1 | 0.0 |

C8H4N4S (±0.6 kcal/mol):

| isomer | ΔH relative to the lowest isomer listed (kcal/mol) |
| --- | --- |
| c1cc2cnc3snnc3c2cn1 | 17.0 |
| c1cc2ncc3nsnc3c2cn1 | 0.7 |
| c1cnc2nc3scnc3cc2n1 | 0.0 |

C7H13NO3 (±0.2 kcal/mol):

| isomer | ΔH relative to the lowest isomer listed (kcal/mol) |
| --- | --- |
| NC(=O)[C@@H]1CCC[C@@H](CO)O1 | 2.6 |
| NC(=O)[C@@H]1CCC[C@H](CO)O1 | 0.0 |

C10H15NOS2 (±0.6 kcal/mol):

| isomer | ΔH relative to the lowest isomer listed (kcal/mol) |
| --- | --- |
| COc1ccc(CN)cc1SCSC | 21.7 |
| COc1ccc(CSSCCN)cc1 | 12.2 |
| O[C@@H](c1cncs1)[C@H]1CCCSCC1 | 11.1 |
| COCCSSCc1ccc(N)cc1 | 10.9 |
| Nc1ccc(CSSCCCO)cc1 | 0.0 |